**Isomers, computed (gas phase, 298.15 K)**

C6H12BFO2 (±0.2 kcal/mol)

isomer: ΔH relative to the lowest isomer listed (kcal/mol)
OB(O)[C@@H]1CC[C@H](F)CC1: 0.0
OB(O)[C@@H]1CC[C@@H](F)CC1: 0.0

C14H20N4OS (±0.3 kcal/mol)

C=CN(C(=O)Nc1cncnc1)[C@H]1CCC[C@@H](S)[C@@H]1C: 0.0
C=CN(C(=O)Nc1cncnc1)[C@H]1CCC[C@H](S)[C@H]1C: 3.9
C=CN(C(=O)Nc1cncnc1)[C@H]1CCC[C@@H](S)[C@H]1C: 4.1

C12H17NO2Si (±0.3 kcal/mol)

C[Si](C)(C)/C=C/C(=O)OCc1ccncc1: 0.0
C[Si](C)(C)/C=C\C(=O)OCc1ccncc1: 0.6

C12H15BrN4O3 (±0.3 kcal/mol)

O=C(O)[C@H]1CCC[C@H](C(=O)Nc2ncnnc2Br)CC1: 0.0
O=C(O)[C@H]1CCC[C@@H](C(=O)Nc2ncnnc2Br)CC1: 0.7

C11H13NO (±0.2 kcal/mol)

CC(=O)CC/C=C/c1ccncc1: 0.0
CC(=O)CC/C=C\c1ccncc1: 2.3

C15H24N4O5 (±1 kcal/mol)

CC(=O)N[C@H](C)[C@H]1CN[C@@H]2N[C@H]3C[C@@H](C(=O)O)N[C@H]3C[C@@]21C(=O)O: 0.0
NCc1ncc(C[C@H](O)NOC(=O)[C@H]2CCCNC[C@@H]3CO[C@H]32)o1: 98.7

C10H7N (±0.5 kcal/mol)

C#CCc1ccc(C#N)cc1: 0.0
N#Cc1ccc(C2=CC2)cc1: 13.8

C6H10FNO3 (±0.2 kcal/mol)

O=C(CCCO)O/N=C/CF: 0.0
O=C(CCCO)O/N=C\CF: 0.2